## Isomers (computed, isolated molecules, 298.15 K)

### C15H12FNO (±0.3 kcal/mol)

| isomer | relative enthalpy (kcal/mol) |
| --- | --- |
| O=C1N[C@H](c2ccccc2)[C@H]1c1ccc(F)cc1 | 0.1 |
| O=C1N[C@H](c2ccccc2)[C@@H]1c1ccc(F)cc1 | 0.0 |

### C6H9ClO2S (±0.5 kcal/mol)

| isomer | relative enthalpy (kcal/mol) |
| --- | --- |
| C[S@](=O)[C@H](C=O)/C=C/CCl | 34.4 |
| CS/C=C/C(=O)OCCCl | 3.2 |
| CSCC(=O)/C=C(\O)CCl | 0.0 |

### C8H8N6S (±0.2 kcal/mol)

| isomer | relative enthalpy (kcal/mol) |
| --- | --- |
| CSc1nnncc1/C=C\n1ccnn1 | 2.2 |
| CSc1nnncc1/C=C/n1ccnn1 | 0.0 |

### C12H14ClN (±0.2 kcal/mol)

| isomer | relative enthalpy (kcal/mol) |
| --- | --- |
| C/N=C(/CC1CC1)c1ccc(Cl)cc1 | 0.2 |
| C/N=C(\CC1CC1)c1ccc(Cl)cc1 | 0.0 |

### C18H28N2O (±0.3 kcal/mol)

| isomer | relative enthalpy (kcal/mol) |
| --- | --- |
| Cc1cccc(C(=O)N[C@H]2CCNC[C@@H](C(C)(C)C)C2)c1 | 2.4 |
| Cc1cccc(C(=O)N[C@H]2CCNC[C@H](C(C)(C)C)C2)c1 | 0.0 |

### C9H17NO (±0.2 kcal/mol)

| isomer | relative enthalpy (kcal/mol) |
| --- | --- |
| COC[C@H]1CCC=C[C@H]1CN | 0.6 |
| COC[C@H]1CCC=C[C@@H]1CN | 0.0 |